# Reaction energies (calculated, isolated molecules, 298.15 K, ±0.4 to 0.9 kcal/mol)

reaction                                                                                                   heat of reaction (kcal/mol)  ΔG (kcal/mol)  log10 K
C=C(c1ccc(F)cc1)C1CC1 + chloroethane (CCCl) ⇌ Fc1ccc(C(=CCCl)C2CC2)cc1 + methane (C)                       -4.0                         -1.9           1.4
O=[N+]([O-])c1cc(F)ccc1C(=CCCl)C1CC1 + water (O) ⇌ Fc1ccc(C(=CCCl)C2CC2)cc1 + nitric acid (O[N+](=O)[O-])  26.1                         24.4           -17.9
OC(CCCl)(c1ccc(F)cc1)C1CC1 ⇌ Fc1ccc(C(=CCCl)C2CC2)cc1 + water (O)                                          10.0                         -2.4           1.7
Fc1ccc(C(Cl)(CCCl)C2CC2)cc1 ⇌ Fc1ccc(C(=CCCl)C2CC2)cc1 + hydrogen chloride (Cl)                            12.1                         0.6            -0.4
CCCOC(C)=O + N#CCN ⇌ CCCOC(=O)C(N)C#N + methane (C)                                                        -0.2                         2.9            -2.1
ethane (CC) + CCOC(=O)C(N)C#N ⇌ CCCOC(=O)C(N)C#N + methane (C)                                             -2.9                         -1.8           1.3
N#CC(N)C(=O)OCCCCl + hydrogen chloride (Cl) ⇌ CCCOC(=O)C(N)C#N + chlorine (ClCl)                           28.9                         28.0           -20.5
CCCOC(=O)C(N)C(N)=O ⇌ CCCOC(=O)C(N)C#N + water (O)                                                         23.2                         11.3           -8.3
C=CBOC(C)=O + water (O) ⇌ CC(=O)OBCCO                                                                      -7.0                         5.0            -3.6
CC(=O)OBCC(O)Cl + hydrogen chloride (Cl) ⇌ CC(=O)OBCCO + chlorine (ClCl)                                   33.9                         34.0           -24.9
CC(=O)OBC(Cl)CO + hydrogen chloride (Cl) ⇌ CC(=O)OBCCO + chlorine (ClCl)                                   28.3                         28.5           -20.9
ethane (CC) + O=COBCCO ⇌ CC(=O)OBCCO + methane (C)                                                         -10.6                        -9.1           6.7
ethane (CC) + Cc1cccc(OCCl)c1 ⇌ CCc1cccc(OCCl)c1 + methane (C)                                             -2.7                         -1.4           1.0
CCc1cc(Cl)cc(OCCl)c1 + hydrogen chloride (Cl) ⇌ CCc1cccc(OCCl)c1 + chlorine (ClCl)                         29.3                         28.7           -21.0
CCc1cccc(OCCl)c1[N+](=O)[O-] + water (O) ⇌ CCc1cccc(OCCl)c1 + nitric acid (O[N+](=O)[O-])                  24.3                         22.9           -16.8
CCc1cccc(OCO)c1 + hydrogen chloride (Cl) ⇌ CCc1cccc(OCCl)c1 + water (O)                                    -0.3                         -0.7           0.5
C=CC(CCCl)OC(=O)CC(C)C + hydrogen chloride (Cl) ⇌ C=CC(CC)OC(=O)CC(C)C + chlorine (ClCl)                   28.7                         27.6           -20.2
ethylene (C=C) + CCC(C)OC(=O)CC(C)C ⇌ C=CC(CC)OC(=O)CC(C)C + methane (C)                                   -3.3                         -2.6           1.9
CCC(OC(=O)CC(C)C)C1CC=CCC1 ⇌ C=CC(CC)OC(=O)CC(C)C + 1,3-butadiene (C=CC=C)                                 40.1                         24.8           -18.1
CCC(CCCl)OC(=O)CC(C)C ⇌ C=CC(CC)OC(=O)CC(C)C + hydrogen chloride (Cl)                                      15.8                         4.7            -3.5
C#CC1C=CCCC1C(=O)NC + water (O) ⇌ C#CC1C=CCCC1C(=O)O + methylamine (CN)                                    7.6                          6.9            -5.1
C#CC1CC(Br)CCC1C(=O)O ⇌ C#CC1C=CCCC1C(=O)O + hydrogen bromide (Br)                                         18.7                         7.5            -5.5
C#CC1C=CCCC1 + carbon dioxide (O=C=O) ⇌ C#CC1C=CCCC1C(=O)O                                                 5.9                          16.5           -12.1
C=CC1C=CCCC1C(=O)O ⇌ C#CC1C=CCCC1C(=O)O + hydrogen ([H][H])                                                41.0                         32.0           -23.4
CCOP(C)(=O)OC + formamide (NC=O) ⇌ COP(C)(=O)OCC(N)=O + methane (C)                                        -8.7                         -5.7           4.2
methanol (CO) + CP(=O)(O)OCC(N)=O ⇌ COP(C)(=O)OCC(N)=O + water (O)                                         -1.5                         -1.0           0.7
acetamide (CC(N)=O) + COP(C)(=O)OC ⇌ COP(C)(=O)OCC(N)=O + methane (C)                                      -6.3                         -1.7           1.3
COP(C)(=O)OC(Cl)C(N)=O + hydrogen chloride (Cl) ⇌ COP(C)(=O)OCC(N)=O + chlorine (ClCl)                     27.5                         26.5           -19.4
CCc1ccccc1S(=O)(=O)CCl + hydrogen chloride (Cl) ⇌ CCc1ccccc1S(C)(=O)=O + chlorine (ClCl)                   23.1                         22.4           -16.4
CCc1cccc(Cl)c1S(C)(=O)=O + hydrogen chloride (Cl) ⇌ CCc1ccccc1S(C)(=O)=O + chlorine (ClCl)                 21.7                         21.0           -15.4
CCc1cc(Cl)ccc1S(C)(=O)=O + hydrogen chloride (Cl) ⇌ CCc1ccccc1S(C)(=O)=O + chlorine (ClCl)                 29.1                         28.7           -21.0
CS(=O)(=O)c1ccccc1CCCl + hydrogen chloride (Cl) ⇌ CCc1ccccc1S(C)(=O)=O + chlorine (ClCl)                   28.9                         28.1           -20.6
CC(Cl)[N+](=O)[O-] + hydrogen bromide (Br) ⇌ CC(Br)[N+](=O)[O-] + hydrogen chloride (Cl)                   -1.5                         -1.5           1.1
CC(Cl)(Br)[N+](=O)[O-] + hydrogen chloride (Cl) ⇌ CC(Br)[N+](=O)[O-] + chlorine (ClCl)                     22.2                         21.2           -15.6
C=C[N+](=O)[O-] + hydrogen bromide (Br) ⇌ CC(Br)[N+](=O)[O-]                                               -15.3                        -4.8           3.5
O=[N+]([O-])C(Br)CCl + hydrogen chloride (Cl) ⇌ CC(Br)[N+](=O)[O-] + chlorine (ClCl)                       25.3                         24.8           -18.2
CC#Cc1ccc(Cl)o1 + hydrogen chloride (Cl) ⇌ 2-propynylfuran (CC#Cc1ccco1) + chlorine (ClCl)                 26.4                         26.0           -19.1
CC#Cc1occc1Cl + hydrogen chloride (Cl) ⇌ 2-propynylfuran (CC#Cc1ccco1) + chlorine (ClCl)                   26.3                         26.0           -19.0
CC#Cc1cc([N+](=O)[O-])co1 + water (O) ⇌ 2-propynylfuran (CC#Cc1ccco1) + nitric acid (O[N+](=O)[O-])        27.0                         25.8           -18.9
2-ethynylfuran (C#Cc1ccco1) + ethane (CC) ⇌ 2-propynylfuran (CC#Cc1ccco1) + methane (C)                    -7.8                         -8.0           5.9
N#CCC(=O)C(Cl)C(=O)C1CCC1 + hydrogen chloride (Cl) ⇌ N#CCC(=O)CC(=O)C1CCC1 + chlorine (ClCl)               23.4                         22.5           -16.5
N#CCC(O)(O)CC(=O)C1CCC1 ⇌ N#CCC(=O)CC(=O)C1CCC1 + water (O)                                                9.5                          -2.7           2.0
N#CCC(O)(C#N)CC(=O)C1CCC1 ⇌ N#CCC(=O)CC(=O)C1CCC1 + hydrogen cyanide (C#N)                                 12.4                         0.5            -0.4
COC(O)(CC#N)CC(=O)C1CCC1 ⇌ N#CCC(=O)CC(=O)C1CCC1 + methanol (CO)                                           11.2                         -2.5           1.8
CC(C)c1cc(CO)[nH]n1 ⇌ OCc1cc(C2CC2)n[nH]1 + hydrogen ([H][H])                                              36.9                         29.0           -21.3
methanol (CO) + Cc1cc(C2CC2)n[nH]1 ⇌ OCc1cc(C2CC2)n[nH]1 + methane (C)                                     -4.7                         -2.2           1.6
CCCc1cc(CO)[nH]n1 ⇌ OCc1cc(C2CC2)n[nH]1 + hydrogen ([H][H])                                                35.7                         28.0           -20.5
O=[N+]([O-])c1c(C2CC2)n[nH]c1CO + water (O) ⇌ OCc1cc(C2CC2)n[nH]1 + nitric acid (O[N+](=O)[O-])            31.1                         29.4           -21.5